Computed positions (Å) and forces (eV/Å, ±0.009), a distorted molecule. Atoms in the order of the SMILES, hydrogens last

## C=CC[C@@H]1C=C1N(C)C

Energy above the relaxed shape: 0.78 eV

atom  x (Å)  y (Å)  z (Å)  Fx (eV/Å)  Fy (eV/Å)  Fz (eV/Å)
C1    0.46   -2.96  -0.35  -0.01      0.01       0.04
C2    0.87   -2.01  -1.18  0.03       -0.01      -0.04
C3    1.69   -0.82  -0.79  -0.07      -0.10      0.00
C4    1.00   0.50   -1.13  -0.73      0.48       0.77
C5    1.31   1.77   -0.36  -4.39      -2.42      0.79
C6    0.03   1.16   -0.12  11.24      2.53       -4.07
N7    -1.09  1.24   0.41   -5.22      -0.54      2.64
C8    -1.78  -0.02  0.57   -0.76      -0.14      0.10
C9    -1.26  2.18   1.50   -0.19      0.25       0.10
H10   -0.14  -3.79  -0.68  0.00       -0.01      -0.01
H11   0.72   -2.93  0.70   0.00       0.00       -0.01
H12   0.59   -2.08  -2.23  0.00       0.00       0.01
H13   2.65   -0.85  -1.32  0.01       0.04       -0.03
H14   1.90   -0.85  0.28   0.00       0.03       -0.03
H15   0.75   0.59   -2.19  0.02       -0.09      -0.08
H16   2.00   2.57   -0.23  -0.07      0.06       -0.03
H17   -1.43  -0.57  1.46   0.05       0.08       -0.03
H18   -1.59  -0.65  -0.30  0.01       0.03       0.02
H19   -2.85  0.16   0.67   -0.02      -0.07      0.03
H20   -0.81  3.13   1.22   0.04       -0.03      -0.04
H21   -0.80  1.82   2.42   0.03       -0.06      -0.12
H22   -2.33  2.34   1.67   0.02       -0.02      -0.02

Bond to hydrogen, length, relaxed length, force on H away from its neighbour:
C1–H10 1.08 1.08 0.01
C1–H11 1.08 1.08 -0.01
C2–H12 1.09 1.09 -0.01
C3–H13 1.10 1.10 0.02
C3–H14 1.09 1.09 -0.03
C4–H15 1.09 1.09 0.07
C5–H16 1.06 1.06 0.00
C8–H17 1.10 1.10 -0.05
C8–H18 1.09 1.09 -0.03
C8–H19 1.09 1.09 0.01
C9–H20 1.09 1.09 0.00
C9–H21 1.09 1.09 -0.07
C9–H22 1.10 1.10 -0.03